**Computed enthalpies of isomers (gas phase, 298.15 K)**

C11H13F3N4O2 (±0.3 kcal/mol):

| isomer | relative enthalpy (kcal/mol) |
| --- | --- |
| N#C[C@H](Oc1cn[nH]c1)[C@@H]1CNC[C@@H](OC(F)(F)F)C1 | 0.9 |
| N#C[C@H](Oc1cn[nH]c1)[C@H]1CNC[C@H](OC(F)(F)F)C1 | 1.5 |
| N#C[C@H](Oc1cn[nH]c1)[C@@H]1CNC[C@H](OC(F)(F)F)C1 | 1.5 |
| N#C[C@H](Oc1cn[nH]c1)[C@H]1CNC[C@@H](OC(F)(F)F)C1 | 0.0 |

C10H15N3O2 (±0.7 kcal/mol):

| isomer | relative enthalpy (kcal/mol) |
| --- | --- |
| C=CONc1ccc(NO)c(N(C)C)c1 | 64.3 |
| CC(=O)c1ncc(NO)nc1C(C)(C)C | 0.0 |

C5H5FN2S (±0.4 kcal/mol):

| isomer | relative enthalpy (kcal/mol) |
| --- | --- |
| Nc1cc(F)nc(S)c1 | 0.0 |
| CSc1ccnc(F)n1 | 5.4 |
| CSc1ncncc1F | 16.2 |
| CSc1cnc(F)cn1 | 16.0 |
| Fc1n[nH]c2c1SCC2 | 31.4 |
| CSc1ccc(F)nn1 | 33.7 |
| CSc1cnc(F)nc1 | 12.6 |
| CSc1ncc(F)cn1 | 17.4 |

C12H12O4 (±0.3 kcal/mol):

| isomer | relative enthalpy (kcal/mol) |
| --- | --- |
| C=C[C@H](O/C=C/Oc1ccccc1)C(=O)O | 2.1 |
| C=C[C@H](O/C=C\Oc1ccccc1)C(=O)O | 0.0 |

C11H13N3O4 (±0.3 kcal/mol):

| isomer | relative enthalpy (kcal/mol) |
| --- | --- |
| COC(=O)c1cc(O[C@H]2CC[C@@H]2C(C)=O)nnn1 | 0.0 |
| COC(=O)c1cc(O[C@H]2CC[C@H]2C(C)=O)nnn1 | 1.3 |

C7H13BO2S (±0.2 kcal/mol):

| isomer | relative enthalpy (kcal/mol) |
| --- | --- |
| OB(O)[C@H]1C[C@@H]1CC[C@@H]1CS1 | 0.0 |
| OB(O)[C@H]1C[C@H]1CC[C@@H]1CS1 | 1.5 |
| OB(O)[C@H]1C[C@@H]1CC[C@H]1CS1 | 0.0 |
| OB(O)[C@H]1C[C@H]1CC[C@H]1CS1 | 0.9 |

C13H17N3OS (±0.8 kcal/mol):

| isomer | relative enthalpy (kcal/mol) |
| --- | --- |
| Oc1ccc(/N=N/[C@]23CCCC[C@H]2CCS3)nc1 | 3.9 |
| O=C(N[C@H]1C[C@H]2CSC[C@@H]3CC[C@@]321)c1cn[nH]c1 | 7.2 |
| CN(C)COc1ccc(CSc2c[nH]cn2)cc1 | 0.0 |
| OC[C@]12C[C@H]1NC[C@](S)(/C=C/c1ccnnc1)C2 | 45.2 |
| OCCN(Cc1cccnc1)Cc1c[nH]c(S)c1 | 3.1 |

C6H7NO6 (±0.2 kcal/mol):

| isomer | relative enthalpy (kcal/mol) |
| --- | --- |
| CC(=O)O[C@H]1C[C@H]([N+](=O)[O-])OC1=O | 0.0 |
| CC(=O)O[C@H]1C[C@@H]([N+](=O)[O-])OC1=O | 1.4 |